Conformers, computed (gas phase, atoms numbered as in the SMILES, hydrogens last, ±0.1 kcal/mol)

CC(=O)OC[C@](N)(O)S(C)(=O)=O:

conformer: shape, relative energy (kcal/mol)
- 1: C1-C2-O4-C5 178°; C2-O4-C5-C6 -69°; O4-C5-C6-N7 -157°; C5-C6-N7-H18 -157°; C5-C6-O8-H20 -32°; hydrogen bond O8-H···O3 1.78 Å, 0.00
- 2: C1-C2-O4-C5 -180°; C2-O4-C5-C6 67°; O4-C5-C6-N7 29°; C5-C6-N7-H18 170°; C5-C6-O8-H20 50°; hydrogen bond O8-H···O3 1.86 Å, 0.90
- 3: C1-C2-O4-C5 179°; C2-O4-C5-C6 67°; O4-C5-C6-N7 30°; C5-C6-N7-H18 -173°; C5-C6-O8-H20 43°; hydrogen bond O8-H···O3 1.82 Å, 1.09
- 4: C1-C2-O4-C5 -177°; C2-O4-C5-C6 -87°; O4-C5-C6-N7 173°; C5-C6-N7-H18 175°; C5-C6-O8-H20 41°; hydrogen bond O8-H···O3 2.11 Å, 1.11
- 5: C1-C2-O4-C5 -178°; C2-O4-C5-C6 -95°; O4-C5-C6-N7 61°; C5-C6-N7-H18 158°; C5-C6-O8-H20 97°; hydrogen bond N7-H···O3 2.26 Å, 1.43

CC(=O)OC[C@](N)(O)[N+](=O)[O-]:

- 1: C1-C2-O4-C5 -178°; C2-O4-C5-C6 -73°; O4-C5-C6-N7 -154°; C5-C6-N7-H17 79°; C5-C6-O8-H19 -32°; hydrogen bond O8-H···O3 1.82 Å, 0.00
- 2: C1-C2-O4-C5 -179°; C2-O4-C5-C6 -176°; O4-C5-C6-N7 -57°; C5-C6-N7-H17 -180°; C5-C6-O8-H19 -73°; hydrogen bond O8-H···O11 2.13 Å, 2.22
- 3: C1-C2-O4-C5 179°; C2-O4-C5-C6 69°; O4-C5-C6-N7 31°; C5-C6-N7-H17 52°; C5-C6-O8-H19 45°; hydrogen bond O8-H···O3 1.86 Å, 3.36
- 4: C1-C2-O4-C5 173°; C2-O4-C5-C6 91°; O4-C5-C6-N7 65°; C5-C6-N7-H17 -61°; C5-C6-O8-H19 -20°; hydrogen bond O8-H···O3 1.99 Å, 3.50
- 5: C1-C2-O4-C5 176°; C2-O4-C5-C6 -177°; O4-C5-C6-N7 -59°; C5-C6-N7-H17 37°; C5-C6-O8-H19 115°, 3.68

CC(C)(C)[C@](N)(O)C[C@@H]1CO1:

- 1: C1-C2-C5-N6 -69°; C2-C5-N6-H21 169°; C2-C5-O7-H23 162°; C2-C5-C8-C9 161°; C5-C8-C9-C10 134°; hydrogen bond N6-H···O11 2.17 Å, 0.00
- 2: C1-C2-C5-N6 -57°; C2-C5-N6-H21 56°; C2-C5-O7-H23 79°; C2-C5-C8-C9 -179°; C5-C8-C9-C10 149°, 0.58
- 3: C1-C2-C5-N6 -69°; C2-C5-N6-H21 166°; C2-C5-O7-H23 -53°; C2-C5-C8-C9 172°; C5-C8-C9-C10 148°; hydrogen bond N6-H···O11 2.19 Å, 1.12
- 4: C1-C2-C5-N6 48°; C2-C5-N6-H21 180°; C2-C5-O7-H23 -86°; C2-C5-C8-C9 59°; C5-C8-C9-C10 122°; hydrogen bond O7-H···O11 2.00 Å, 1.27

CC(C)(C)[C@](N)(O)CCCO:

- 1: C1-C2-C5-N6 -55°; C2-C5-N6-H21 -51°; C2-C5-O7-H23 176°; C2-C5-C8-C9 -161°; C5-C8-C9-C10 -62°; hydrogen bond O7-H···O11 1.85 Å; hydrogen bond O11-H···N6 1.99 Å, 0.00
- 2: C1-C2-C5-N6 57°; C2-C5-N6-H21 -176°; C2-C5-O7-H23 -62°; C2-C5-C8-C9 -165°; C5-C8-C9-C10 -65°; hydrogen bond O11-H···O7 1.87 Å, 1.27
- 3: C1-C2-C5-N6 66°; C2-C5-N6-H21 -60°; C2-C5-O7-H23 -143°; C2-C5-C8-C9 -163°; C5-C8-C9-C10 -52°; hydrogen bond O7-H···O11 1.89 Å, 4.01
- 4: C1-C2-C5-N6 51°; C2-C5-N6-H21 -48°; C2-C5-O7-H23 162°; C2-C5-C8-C9 166°; C5-C8-C9-C10 170°, 4.05
- 5: C1-C2-C5-N6 65°; C2-C5-N6-H21 63°; C2-C5-O7-H23 73°; C2-C5-C8-C9 -174°; C5-C8-C9-C10 -170°, 4.32

CC(C)(C)[C@](N)(O)C[Si](C)(C)C:

- 1: C1-C2-C5-N6 57°; C2-C5-N6-H22 -47°; C2-C5-O7-H24 168°; C2-C5-C8-Si9 -173°; C5-C8-Si9-C10 80°, 0.00
- 2: C1-C2-C5-N6 -69°; C2-C5-N6-H22 -45°; C2-C5-O7-H24 154°; C2-C5-C8-Si9 155°; C5-C8-Si9-C10 43°, 1.44
- 3: C1-C2-C5-N6 63°; C2-C5-N6-H22 -175°; C2-C5-O7-H24 63°; C2-C5-C8-Si9 -176°; C5-C8-Si9-C10 76°, 1.88
- 4: C1-C2-C5-N6 51°; C2-C5-N6-H22 -178°; C2-C5-O7-H24 -71°; C2-C5-C8-Si9 -105°; C5-C8-Si9-C10 58°, 2.64
- 5: C1-C2-C5-N6 48°; C2-C5-N6-H22 178°; C2-C5-O7-H24 61°; C2-C5-C8-Si9 68°; C5-C8-Si9-C10 36°, 3.81

CC(C)(C)[C@](N)(O)Cc1ccc(C(F)(F)F)cc1:

- 1: C1-C2-C5-N6 -55°; C2-C5-N6-H28 -176°; C2-C5-O7-H30 73°; C2-C5-C8-C9 -172°; C5-C8-C9-C10 -82°, 0.00
- 2: C1-C2-C5-N6 -69°; C2-C5-N6-H28 -57°; C2-C5-O7-H30 172°; C2-C5-C8-C9 165°; C5-C8-C9-C10 -87°, 0.41
- 3: C1-C2-C5-N6 173°; C2-C5-N6-H28 -65°; C2-C5-O7-H30 -56°; C2-C5-C8-C9 -175°; C5-C8-C9-C10 98°, 0.53
- 4: C1-C2-C5-N6 -69°; C2-C5-N6-H28 -180°; C2-C5-O7-H30 53°; C2-C5-C8-C9 60°; C5-C8-C9-C10 -117°, 2.26
- 5: C1-C2-C5-N6 67°; C2-C5-N6-H28 62°; C2-C5-O7-H30 71°; C2-C5-C8-C9 -64°; C5-C8-C9-C10 -72°, 2.39